## Calculated enthalpies of homolysis (gas phase, 298.15 K, some bonds left out, from a machine-learned potential, ±0.5 kcal/mol)

### Cc1oc(C=O)cc1N(C)C

bond	radicals formed	enthalpy of homolysis (kcal/mol)
C-N	C[N]c1cc(C=O)oc1C + methyl radical, [CH3]	66.7
C-H	[CH2]c1oc(C=O)cc1N(C)C + hydrogen atom, [H]	82.2
C-H	Cc1oc([C]=O)cc1N(C)C + hydrogen atom, [H]	91.2
C-H	[CH2]N(C)c1cc(C=O)oc1C + hydrogen atom, [H]	93.2
C-N	Cc1[c]cc(C=O)o1 + C[N]C	99.2
C-C	Cc1o[c]cc1N(C)C + formyl radical, [CH]=O	106.4
C-C	methyl radical, [CH3] + CN(C)c1[c]oc(C=O)c1	111.7
C-H	Cc1oc(C=O)[c]c1N(C)C + hydrogen atom, [H]	120.3

### CC(=O)c1nc(C)cs1

bond	radicals formed	enthalpy of homolysis (kcal/mol)
C-C	methyl radical, [CH3] + Cc1csc([C]=O)n1	88.6
C-H	[CH2]c1csc(C(C)=O)n1 + hydrogen atom, [H]	91.3
C-H	[CH2]C(=O)c1nc(C)cs1 + hydrogen atom, [H]	95.8
C-C	acetyl radical, C[C]=O + Cc1cs[c]n1	98.2
C-C	CC(=O)c1n[c]cs1 + methyl radical, [CH3]	107.2
C-H	CC(=O)c1nc(C)[c]s1 + hydrogen atom, [H]	118.1

### CC(C)(C)C1CC=CC(=O)C1

bond	radicals formed	enthalpy of homolysis (kcal/mol)
C-H	CC(C)(C)C1[CH]C=CC(=O)C1 + hydrogen atom, [H]	82.6
C-C	tert-butyl radical, C[C](C)C + O=C1C=CC[CH]C1	83.4
C-C	methyl radical, [CH3] + C[C](C)C1CC=CC(=O)C1	86.0
C-H	CC(C)(C)C1[CH]C(=O)C=CC1 + hydrogen atom, [H]	92.3
C-H	CC(C)(C)[C]1CC=CC(=O)C1 + hydrogen atom, [H]	96.8
C-H	[CH2]C(C)(C)C1CC=CC(=O)C1 + hydrogen atom, [H]	101.6
C-H	CC(C)(C)C1C[C]=CC(=O)C1 + hydrogen atom, [H]	108.1
C-H	CC(C)(C)C1CC=[C]C(=O)C1 + hydrogen atom, [H]	113.0

### C=CC(OC(=O)CS(C)(=O)=O)C(F)F

bond	radicals formed	enthalpy of homolysis (kcal/mol)
C-S	[CH2]C(=O)OC(C=C)C(F)F + C[S](=O)=O	65.3
C-S	C=CC(OC(=O)C[S](=O)=O)C(F)F + methyl radical, [CH3]	74.3
C-O	C=C[CH]C(F)F + CS(=O)(=O)CC([O])=O	77.0
C-C	C=C[CH]OC(=O)CS(C)(=O)=O + F[CH]F	77.4
C-H	C=C[C](OC(=O)CS(C)(=O)=O)C(F)F + hydrogen atom, [H]	86.5
C-C	C=CC(O[C]=O)C(F)F + [CH2]S(C)(=O)=O	94.0
C-H	C=CC(OC(=O)[CH]S(C)(=O)=O)C(F)F + hydrogen atom, [H]	100.3
C-C	vinyl radical, [CH]=C + CS(=O)(=O)CC(=O)O[CH]C(F)F	101.6
C-H	C=CC(OC(=O)CS(C)(=O)=O)[C](F)F + hydrogen atom, [H]	102.5
C-O	C=CC([O])C(F)F + CS(=O)(=O)C[C]=O	102.5
C-H	[CH2]S(=O)(=O)CC(=O)OC(C=C)C(F)F + hydrogen atom, [H]	105.0
C-H	C=[C]C(OC(=O)CS(C)(=O)=O)C(F)F + hydrogen atom, [H]	110.9
C-H	[CH]=CC(OC(=O)CS(C)(=O)=O)C(F)F + hydrogen atom, [H]	112.5
C-F	C=CC([CH]F)OC(=O)CS(C)(=O)=O + fluorine atom, [F]	119.9

### CCCOC=CC(F)F

bond	radicals formed	enthalpy of homolysis (kcal/mol)
C-O	[CH2]CC + [O]C=CC(F)F	69.2
C-C	ethyl radical, [CH2]C + [CH2]OC=CC(F)F	89.5
C-H	CCCOC=C[C](F)F + hydrogen atom, [H]	95.0
C-H	CC[CH]OC=CC(F)F + hydrogen atom, [H]	97.9
C-H	C[CH]COC=CC(F)F + hydrogen atom, [H]	100.0
C-H	[CH2]CCOC=CC(F)F + hydrogen atom, [H]	101.8
C-O	CCC[O] + [CH]=CC(F)F	103.0
C-C	[CH]=COCCC + F[CH]F	107.5
C-F	CCCOC=C[CH]F + fluorine atom, [F]	107.8
C-H	CCCO[C]=CC(F)F + hydrogen atom, [H]	110.1
C-H	CCCOC=[C]C(F)F + hydrogen atom, [H]	114.1

### C#CCCC(=N)C(C)C

bond	radicals formed	enthalpy of homolysis (kcal/mol)
C-C	C#C[CH2] + [CH2]C(=N)C(C)C	69.5
C-C	C#CCCC(=N)[CH]C + methyl radical, [CH3]	78.4
C-C	C#CCC[C]=N + isopropyl radical, C[CH]C	85.6
C-H	C#CCCC(=N)[C](C)C + hydrogen atom, [H]	87.9
C-C	C#CC[CH2] + CC(C)[C]=N	88.5
C-H	C#C[CH]CC(=N)C(C)C + hydrogen atom, [H]	89.7
C-H	C#CC[CH]C(=N)C(C)C + hydrogen atom, [H]	90.3
N-H	C#CCCC(=[N])C(C)C + hydrogen atom, [H]	90.4
C-H	C#CCCC(=N)C([CH2])C + hydrogen atom, [H]	101.2
C-C	[C]#C + [CH2]CC(=N)C(C)C	125.6
C-H	[C]#CCCC(=N)C(C)C + hydrogen atom, [H]	133.0

### O=[N+]([O-])N1CCN(c2ccccc2)CC1

bond	radicals formed	enthalpy of homolysis (kcal/mol)
N-N	O=[N+][O-] + c1ccc(N2CC[N]CC2)cc1	46.8
C-H	O=[N+]([O-])N1C[CH]N(c2ccccc2)CC1 + hydrogen atom, [H]	92.0
C-N	O=[N+]([O-])N1CC[N]CC1 + phenyl radical, [c]1ccccc1	94.0
C-H	O=[N+]([O-])N1[CH]CN(c2ccccc2)CC1 + hydrogen atom, [H]	94.3
C-H	O=[N+]([O-])N1CCN(c2[c]cccc2)CC1 + hydrogen atom, [H]	110.5
C-H	O=[N+]([O-])N1CCN(c2c[c]ccc2)CC1 + hydrogen atom, [H]	111.0
C-H	O=[N+]([O-])N1CCN(c2cc[c]cc2)CC1 + hydrogen atom, [H]	111.9

### C#Cc1c[nH]c2cc(N(C)C)ccc12

bond	radicals formed	enthalpy of homolysis (kcal/mol)
C-N	C#Cc1c[nH]c2cc([N]C)ccc12 + methyl radical, [CH3]	67.2
N-H	C#CC1=C[N]c2cc(N(C)C)ccc21 + hydrogen atom, [H]	83.9
C-H	C#Cc1c[nH]c2cc(N([CH2])C)ccc12 + hydrogen atom, [H]	89.9
C-N	C#Cc1c[nH]c2c[c]ccc12 + C[N]C	93.7
C-H	C#Cc1c[nH]c2cc(N(C)C)[c]cc12 + hydrogen atom, [H]	111.3
C-H	C#Cc1c[nH]c2[c]c(N(C)C)ccc12 + hydrogen atom, [H]	112.7
C-H	C#Cc1c[nH]c2cc(N(C)C)c[c]c12 + hydrogen atom, [H]	113.6
C-H	C#Cc1[c][nH]c2cc(N(C)C)ccc12 + hydrogen atom, [H]	120.1
C-H	[C]#Cc1c[nH]c2cc(N(C)C)ccc12 + hydrogen atom, [H]	122.7
C-C	[C]#C + CN(C)c1ccc2[c]c[nH]c2c1	148.1